Electron affinities of radicals (calculated, isolated molecules, 298.15 K, ±1.9 kJ/mol)

radical	anion	electron affinity (kJ/mol)
[C]#Cc1csc(SC)n1	[C-]#Cc1csc(SC)n1	313.9
[C]#Cc1nc(Br)cs1	[C-]#Cc1nc(Br)cs1	367.3
[C]#Cc1nc(C#N)cs1	[C-]#Cc1nc(C#N)cs1	393.4
[C]#Cc1nc(Cl)cs1	[C-]#Cc1nc(Cl)cs1	365.7
[C]#Cc1nc(O)cs1	[C-]#Cc1nc(O)cs1	339.2
C#Cc1nc([O])cs1	C#Cc1nc([O-])cs1	239.1
[C]#Cc1nc(OC)cs1	[C-]#Cc1nc(OC)cs1	326.2
[C]#Cc1nc(S)cs1	[C-]#Cc1nc(S)cs1	352.2
C#Cc1nc([S])cs1	C#Cc1nc([S-])cs1	248.3
[C]#Cc1nccs1	[C-]#Cc1nccs1	342.3